Calculated conformers of CC(C)(CS(C)(=O)=O)c1cnns1 (isolated molecules, atoms numbered as in the SMILES, hydrogens last, machine-learned potential, ±0.1 kcal/mol):

conformer: shape | relative energy (kcal/mol)
- 1: C1-C2-C4-S5 69°; C2-C4-S5-C6 84°; C1-C2-C9-C10 -25° | 0.00
- 2: C1-C2-C4-S5 -58°; C2-C4-S5-C6 -178°; C1-C2-C9-C10 -14° | 1.41
- 3: C1-C2-C4-S5 -170°; C2-C4-S5-C6 -162°; C1-C2-C9-C10 114° | 1.71
- 4: C1-C2-C4-S5 70°; C2-C4-S5-C6 89°; C1-C2-C9-C10 -127° | 2.14
- 5: C1-C2-C4-S5 52°; C2-C4-S5-C6 -89°; C1-C2-C9-C10 -138° | 2.18